Computed vibrations (isolated molecules, harmonic):

**COc1ccc2cccc(C(C)=O)c2c1, C13H12O2**

Frequencies (harmonic, cm-1): 24, 62, 118, 140, 149, 195, 206, 252, 256, 320, 334, 381, 397, 416, 486, 500, 524, 549, 554, 604, 610, 686, 700, 719, 763, 799, 846, 846, 901, 920, 937, 965, 977, 991, 1027, 1045, 1073, 1105, 1144, 1158, 1182, 1199, 1221, 1236, 1259, 1296, 1307, 1360, 1393, 1398, 1420, 1471, 1480, 1487, 1493, 1505, 1505, 1517, 1552, 1624, 1641, 1669, 1724, 3029, 3051, 3100, 3124, 3162, 3165, 3177, 3181, 3201, 3209, 3219, 3282
Zero-point energy: 136.6 kcal/mol
Entropy at 298.15 K (vibrations below 60 cm^-1 counted as 60): 467.0 J/(mol K)
Rotational constants (GHz): 0.860, 0.523, 0.327

**CO/C=C\C(=O)CN(C)C, C7H13NO2**

Frequencies (harmonic, cm-1): 20, 51, 74, 95, 147, 156, 193, 256, 262, 311, 324, 379, 405, 418, 452, 515, 685, 736, 808, 840, 891, 964, 979, 1033, 1068, 1071, 1123, 1141, 1170, 1181, 1203, 1214, 1284, 1308, 1308, 1316, 1392, 1439, 1444, 1468, 1486, 1490, 1492, 1501, 1504, 1506, 1516, 1518, 1689, 1720, 2941, 2948, 2975, 3029, 3072, 3081, 3099, 3104, 3120, 3128, 3131, 3162, 3207
Zero-point energy: 123.7 kcal/mol
Entropy at 298.15 K (vibrations below 60 cm^-1 counted as 60): 448.2 J/(mol K)
Rotational constants (GHz): 1.499, 1.152, 0.742

**COc1cc2ccc(CO)cc2o1, C10H10O3**

Frequencies (harmonic, cm-1): 31, 68, 123, 156, 177, 217, 245, 263, 313, 329, 378, 412, 441, 486, 575, 596, 665, 682, 689, 737, 764, 782, 837, 852, 883, 951, 968, 984, 988, 1063, 1094, 1137, 1164, 1178, 1189, 1205, 1226, 1241, 1302, 1317, 1356, 1374, 1396, 1422, 1469, 1482, 1503, 1516, 1517, 1531, 1631, 1657, 1673, 3022, 3037, 3094, 3110, 3177, 3183, 3197, 3200, 3276, 3832
Zero-point energy: 114.9 kcal/mol
Entropy at 298.15 K (vibrations below 60 cm^-1 counted as 60): 439.4 J/(mol K)
Rotational constants (GHz): 2.850, 0.382, 0.346